# Deprotonation enthalpies (computed, gas phase, 298.15 K, ±0.5 kcal/mol)

## Cc1nnc(N)nc1N

ion formed	atom	deprotonation enthalpy (kcal/mol)
Cc1nnc(N)nc1[NH-]	N	346.0
Cc1nnc([NH-])nc1N	N	359.6

## NCC1CCC(S)C1

ion formed	atom	deprotonation enthalpy (kcal/mol)
NCC1CCC([S-])C1	S	350.7